Vibrations, calculated (isolated molecules, harmonic):

C(#C[C@H]1CNCO[C@@H]1Oc1ccccc1)[C@H]1CCCCCN1, C18H24N2O2:

Frequencies (harmonic, cm-1): 5, 20, 25, 44, 60, 84, 94, 119, 146, 165, 187, 205, 220, 240, 260, 299, 330, 342, 360, 394, 397, 419, 436, 490, 503, 508, 517, 542, 578, 581, 609, 617, 675, 702, 712, 754, 766, 788, 805, 829, 833, 837, 856, 885, 899, 904, 908, 911, 936, 968, 979, 988, 994, 997, 1016, 1021, 1038, 1049, 1050, 1083, 1092, 1105, 1115, 1121, 1141, 1154, 1170, 1184, 1189, 1196, 1203, 1205, 1227, 1260, 1268, 1268, 1284, 1291, 1308, 1315, 1328, 1330, 1354, 1360, 1362, 1375, 1376, 1378, 1392, 1396, 1400, 1408, 1413, 1427, 1477, 1487, 1491, 1493, 1493, 1504, 1507, 1511, 1514, 1520, 1533, 1638, 1651, 2306, 2957, 2961, 3013, 3030, 3036, 3038, 3059, 3060, 3062, 3067, 3068, 3073, 3082, 3083, 3092, 3123, 3151, 3184, 3191, 3203, 3212, 3228, 3514, 3553
Zero-point energy: 1049.9 kJ/mol
Entropy at 298.15 K (vibrations below 60 cm^-1 counted as 60): 607.6 J/(mol K)
Rotational constants (GHz): 0.619, 0.105, 0.099

C(#C[C@@H]1CCCCCN1)[C@H]1CNCO[C@H]1Oc1ccccc1, C18H24N2O2:

Frequencies (harmonic, cm-1): 9, 19, 25, 39, 64, 66, 90, 105, 113, 152, 194, 236, 247, 269, 287, 296, 305, 324, 360, 380, 395, 418, 424, 479, 494, 513, 520, 538, 549, 564, 612, 629, 680, 701, 729, 755, 764, 770, 792, 820, 834, 836, 861, 880, 889, 902, 921, 944, 954, 978, 984, 996, 1003, 1013, 1016, 1018, 1029, 1047, 1055, 1077, 1097, 1102, 1121, 1140, 1158, 1167, 1171, 1177, 1187, 1195, 1205, 1210, 1237, 1252, 1256, 1268, 1282, 1305, 1313, 1323, 1335, 1341, 1355, 1357, 1361, 1375, 1377, 1382, 1396, 1397, 1406, 1413, 1413, 1420, 1481, 1487, 1491, 1492, 1493, 1503, 1505, 1508, 1513, 1514, 1533, 1639, 1652, 2314, 2922, 2948, 2950, 3005, 3024, 3030, 3040, 3041, 3043, 3061, 3062, 3075, 3083, 3090, 3094, 3120, 3149, 3183, 3190, 3204, 3212, 3227, 3511, 3531
Zero-point energy: 1049.0 kJ/mol
Entropy at 298.15 K (vibrations below 60 cm^-1 counted as 60): 611.1 J/(mol K)
Rotational constants (GHz): 0.471, 0.125, 0.111

Fc1ccc(COCOCc2ccccc2)cc1, C15H15FO2:

Frequencies (harmonic, cm-1): 26, 37, 48, 53, 61, 121, 136, 164, 246, 249, 256, 311, 369, 378, 408, 418, 422, 426, 476, 488, 549, 587, 626, 644, 655, 707, 716, 745, 776, 826, 838, 842, 860, 864, 921, 939, 960, 974, 987, 990, 1004, 1005, 1018, 1035, 1037, 1050, 1097, 1105, 1115, 1153, 1173, 1176, 1193, 1198, 1237, 1242, 1262, 1269, 1291, 1320, 1322, 1334, 1349, 1357, 1398, 1421, 1439, 1450, 1488, 1496, 1514, 1517, 1536, 1553, 1634, 1646, 1657, 1658, 2994, 3025, 3028, 3069, 3084, 3095, 3170, 3180, 3180, 3186, 3192, 3202, 3208, 3211, 3216
Zero-point energy: 705.1 kJ/mol
Entropy at 298.15 K (vibrations below 60 cm^-1 counted as 60): 526.1 J/(mol K)
Rotational constants (GHz): 0.566, 0.419, 0.287

OB(O)[C@H]1NC[C@H]2[C@@H]1[C@H](OC(F)(F)F)CN2CNc1ccccc1, C14H19BF3N3O3:

Frequencies (harmonic, cm-1): 19, 22, 29, 46, 49, 53, 59, 90, 101, 121, 157, 170, 207, 219, 244, 265, 282, 300, 321, 368, 378, 413, 415, 430, 452, 475, 509, 519, 529, 541, 556, 567, 602, 613, 619, 628, 633, 666, 685, 701, 708, 716, 762, 804, 808, 826, 851, 880, 888, 898, 921, 972, 976, 991, 998, 1012, 1013, 1030, 1037, 1040, 1048, 1067, 1087, 1092, 1103, 1112, 1132, 1144, 1154, 1162, 1171, 1182, 1188, 1201, 1205, 1226, 1246, 1261, 1285, 1293, 1304, 1309, 1320, 1327, 1333, 1340, 1350, 1353, 1366, 1367, 1386, 1420, 1427, 1432, 1443, 1471, 1487, 1495, 1506, 1521, 1531, 1549, 1640, 1657, 2939, 2946, 2957, 2990, 3050, 3061, 3066, 3085, 3097, 3110, 3163, 3183, 3192, 3208, 3215, 3522, 3624, 3854, 3872
Zero-point energy: 903.2 kJ/mol
Entropy at 298.15 K (vibrations below 60 cm^-1 counted as 60): 644.5 J/(mol K)
Rotational constants (GHz): 0.363, 0.134, 0.114

OB(O)[C@H]1NC[C@@H]2[C@H]1[C@H](OC(F)(F)F)CN2CNc1ccccc1, C14H19BF3N3O3:

Frequencies (harmonic, cm-1): 22, 26, 32, 38, 46, 59, 74, 107, 118, 120, 150, 179, 198, 208, 235, 247, 274, 280, 356, 378, 413, 420, 424, 438, 475, 487, 498, 521, 538, 561, 584, 608, 626, 630, 633, 645, 647, 683, 700, 703, 758, 764, 793, 801, 830, 834, 861, 872, 891, 900, 932, 944, 975, 977, 993, 994, 1012, 1013, 1029, 1035, 1049, 1054, 1068, 1073, 1080, 1101, 1110, 1126, 1145, 1164, 1172, 1182, 1190, 1202, 1216, 1232, 1244, 1262, 1276, 1286, 1292, 1306, 1316, 1320, 1328, 1331, 1344, 1350, 1362, 1363, 1400, 1412, 1418, 1428, 1439, 1469, 1477, 1500, 1506, 1518, 1532, 1545, 1635, 1658, 2950, 2985, 2997, 3046, 3055, 3096, 3107, 3114, 3121, 3128, 3170, 3184, 3192, 3205, 3213, 3486, 3575, 3828, 3856
Zero-point energy: 905.4 kJ/mol
Entropy at 298.15 K (vibrations below 60 cm^-1 counted as 60): 639.0 J/(mol K)
Rotational constants (GHz): 0.462, 0.108, 0.098

O=C(NC(F)(F)F)c1nn[nH]n1, C3H2F3N5O:

Frequencies (harmonic, cm-1): 37, 56, 92, 106, 201, 216, 328, 365, 398, 477, 492, 568, 609, 639, 680, 691, 742, 812, 884, 926, 1038, 1060, 1123, 1176, 1210, 1236, 1243, 1280, 1296, 1352, 1469, 1525, 1580, 1813, 3621, 3649
Zero-point energy: 209.3 kJ/mol
Entropy at 298.15 K (vibrations below 60 cm^-1 counted as 60): 419.1 J/(mol K)
Rotational constants (GHz): 2.493, 0.498, 0.447